## Isomers of C7H11NO3, computed (gas phase, 298.15 K, ±0.2 kcal/mol)

isomer	ΔH relative to the lowest isomer listed (kcal/mol)
COCCC(=O)/N=C/C(C)=O	0.0
COCCC(=O)/N=C\C(C)=O	3.2